Calculated isomers of C11H12N2O (isolated molecules, 298.15 K, ±1 kJ/mol):

isomer: ΔH relative to the lowest isomer listed (kJ/mol)
CO/C(Cc1ccccc1)=N/CC#N: 0
CO/C(Cc1ccccc1)=N\CC#N: 14